Calculated electron affinities of radicals (isolated molecules, 298.15 K, ±0.02 eV)

| radical | anion | electron affinity (eV) |
| --- | --- | --- |
| C1CSC2C[N]CC2C1 | C1CSC2C[N-]CC2C1 | 0.839 |
| [O]C1CCCC2CCC12 | [O-]C1CCCC2CCC12 | 1.986 |